## Calculated conformers (gas phase, atoms numbered as in the SMILES, hydrogens last, from a machine-learned potential, ±0.1 kcal/mol)

### COC(=O)C[C@@H](O)[C@@H](O)[S@@](C)=O

conformer: shape | energy above the lowest (kcal/mol)
1: C1-O2-C3-O4 0°; O2-C3-C5-C6 -178°; C3-C5-C6-O7 176°; C5-C6-O7-H19 68°; C5-C6-C8-O9 -171°; hydrogen bond O7-H···O12 1.92 Å; hydrogen bond O9-H···O7 2.07 Å | 0.00
2: C1-O2-C3-O4 1°; O2-C3-C5-C6 115°; C3-C5-C6-O7 -69°; C5-C6-O7-H19 -176°; C5-C6-C8-O9 43°; hydrogen bond O7-H···O12 1.94 Å; hydrogen bond O9-H···O4 1.98 Å | 0.81
3: C1-O2-C3-O4 2°; O2-C3-C5-C6 -159°; C3-C5-C6-O7 157°; C5-C6-O7-H19 -178°; C5-C6-C8-O9 46°; hydrogen bond O7-H···O12 1.87 Å; hydrogen bond O9-H···O4 1.83 Å | 0.93
4: C1-O2-C3-O4 0°; O2-C3-C5-C6 -40°; C3-C5-C6-O7 73°; C5-C6-O7-H19 -55°; C5-C6-C8-O9 55°; hydrogen bond O9-H···O12 1.88 Å | 2.10
5: C1-O2-C3-O4 5°; O2-C3-C5-C6 159°; C3-C5-C6-O7 162°; C5-C6-O7-H19 71°; C5-C6-C8-O9 -58°; hydrogen bond O9-H···O12 1.97 Å | 2.42

### COC(=O)C[C@@H](O)[C@@H](O)[S@](C)=O

1: C1-O2-C3-O4 -8°; O2-C3-C5-C6 -160°; C3-C5-C6-O7 -49°; C5-C6-O7-H19 42°; C5-C6-C8-O9 -175°; hydrogen bond O7-H···O4 1.85 Å; hydrogen bond O9-H···O7 2.06 Å | 0.00
2: C1-O2-C3-O4 -1°; O2-C3-C5-C6 164°; C3-C5-C6-O7 58°; C5-C6-O7-H19 -56°; C5-C6-C8-O9 -67°; hydrogen bond O7-H···O4 1.95 Å; hydrogen bond O9-H···O7 2.12 Å | 2.31
3: C1-O2-C3-O4 0°; O2-C3-C5-C6 -88°; C3-C5-C6-O7 169°; C5-C6-O7-H19 63°; C5-C6-C8-O9 175°; hydrogen bond O7-H···O12 1.88 Å; hydrogen bond O9-H···O7 2.24 Å | 3.40

### COC(=O)C[C@@H](O)[C@H](O)[S@](C)=O

1: C1-O2-C3-O4 0°; O2-C3-C5-C6 -179°; C3-C5-C6-O7 172°; C5-C6-O7-H19 -179°; C5-C6-C8-O9 -71°; hydrogen bond O7-H···O12 1.89 Å; hydrogen bond O9-H···O7 2.10 Å | 0.00
2: C1-O2-C3-O4 0°; O2-C3-C5-C6 -135°; C3-C5-C6-O7 67°; C5-C6-O7-H19 -176°; C5-C6-C8-O9 -73°; hydrogen bond O7-H···O12 1.92 Å; hydrogen bond O9-H···O7 2.07 Å | 1.59
3: C1-O2-C3-O4 1°; O2-C3-C5-C6 117°; C3-C5-C6-O7 -71°; C5-C6-O7-H19 173°; C5-C6-C8-O9 -180°; hydrogen bond O7-H···O9 2.29 Å; hydrogen bond O9-H···O12 1.87 Å | 1.60
4: C1-O2-C3-O4 1°; O2-C3-C5-C6 -29°; C3-C5-C6-O7 177°; C5-C6-O7-H19 -178°; C5-C6-C8-O9 -72°; hydrogen bond O7-H···O12 1.90 Å; hydrogen bond O9-H···O7 2.07 Å | 1.94
5: C1-O2-C3-O4 3°; O2-C3-C5-C6 53°; C3-C5-C6-O7 57°; C5-C6-O7-H19 -178°; C5-C6-C8-O9 -72°; hydrogen bond O7-H···O12 1.91 Å; hydrogen bond O9-H···O7 2.08 Å | 2.00

### CO[C@@H](O)[C@@H](O)CBr

1: C1-O2-C3-O4 65°; O2-C3-O4-H13 75°; O2-C3-C5-O6 -61°; C3-C5-O6-H15 54°; C3-C5-C7-Br8 65°; hydrogen bond O4-H···O6 2.30 Å | 0.00
2: C1-O2-C3-O4 64°; O2-C3-O4-H13 77°; O2-C3-C5-O6 -75°; C3-C5-O6-H15 -177°; C3-C5-C7-Br8 176°; hydrogen bond O4-H···O6 2.12 Å | 1.27
3: C1-O2-C3-O4 67°; O2-C3-O4-H13 60°; O2-C3-C5-O6 -175°; C3-C5-O6-H15 45°; C3-C5-C7-Br8 -66°; hydrogen bond O6-H···O4 2.29 Å | 1.36
4: C1-O2-C3-O4 67°; O2-C3-O4-H13 170°; O2-C3-C5-O6 -176°; C3-C5-O6-H15 172°; C3-C5-C7-Br8 -177° | 1.77
5: C1-O2-C3-O4 69°; O2-C3-O4-H13 59°; O2-C3-C5-O6 54°; C3-C5-O6-H15 -50°; C3-C5-C7-Br8 169° | 2.77